Calculated conformers (gas phase, atoms numbered as in the SMILES, hydrogens last, from a machine-learned potential, ±0.1 kcal/mol):

CO[C@@](O)(/C=N\[C@H]1CCCNC1)c1ccccc1C:

conformer: shape | relative energy (kcal/mol)
1: C1-O2-C3-O4 -63°; O2-C3-O4-H23 -70°; O2-C3-C5-N6 61°; C5-N6-C7-C8 110°; O2-C3-C13-C14 5°; N6 on C7 equatorial | 0.00
2: C1-O2-C3-O4 -63°; O2-C3-O4-H23 -72°; O2-C3-C5-N6 62°; C5-N6-C7-C8 110°; O2-C3-C13-C14 180°; N6 on C7 equatorial | 2.91
3: C1-O2-C3-O4 66°; O2-C3-O4-H23 63°; O2-C3-C5-N6 1°; C5-N6-C7-C8 150°; O2-C3-C13-C14 127°; N6 on C7 equatorial | 3.21
4: C1-O2-C3-O4 -51°; O2-C3-O4-H23 -56°; O2-C3-C5-N6 180°; C5-N6-C7-C8 131°; O2-C3-C13-C14 119°; N6 on C7 equatorial | 3.50

C=C[C@@](S)(Cc1nsc(C(=O)O)n1)c1ncccc1C:

1: C1-C2-C3-S4 -12°; C2-C3-S4-H24 -84°; C2-C3-C5-C6 -53°; C3-C5-C6-N7 108°; S8-C9-C10-O11 1°; hydrogen bond O12-H···N13 2.13 Å | 0.00
2: C1-C2-C3-S4 -15°; C2-C3-S4-H24 168°; C2-C3-C5-C6 170°; C3-C5-C6-N7 39°; S8-C9-C10-O11 0° | 0.30
3: C1-C2-C3-S4 -11°; C2-C3-S4-H24 76°; C2-C3-C5-C6 -48°; C3-C5-C6-N7 111°; S8-C9-C10-O11 -176° | 0.43
4: C1-C2-C3-S4 103°; C2-C3-S4-H24 57°; C2-C3-C5-C6 161°; C3-C5-C6-N7 -137°; S8-C9-C10-O11 -3°; hydrogen bond O12-H···N13 2.11 Å | 0.68
5: C1-C2-C3-S4 136°; C2-C3-S4-H24 166°; C2-C3-C5-C6 176°; C3-C5-C6-N7 35°; S8-C9-C10-O11 -180° | 1.00

CS(=O)(=O)C[C@@H](O)CC(=O)O:

1: C1-S2-C5-C6 77°; S2-C5-C6-O7 73°; C5-C6-O7-H18 -57°; C5-C6-C8-C9 70°; C6-C8-C9-O10 0°; hydrogen bond O7-H···O4 2.01 Å | 0.00
2: C1-S2-C5-C6 -74°; S2-C5-C6-O7 72°; C5-C6-O7-H18 -178°; C5-C6-C8-C9 -179°; C6-C8-C9-O10 11°; hydrogen bond O7-H···O10 2.05 Å | 0.30
3: C1-S2-C5-C6 163°; S2-C5-C6-O7 -72°; C5-C6-O7-H18 56°; C5-C6-C8-C9 59°; C6-C8-C9-O10 6°; hydrogen bond O7-H···O4 2.04 Å | 1.22
4: C1-S2-C5-C6 -169°; S2-C5-C6-O7 177°; C5-C6-O7-H18 70°; C5-C6-C8-C9 -62°; C6-C8-C9-O10 -13°; hydrogen bond O7-H···O10 2.10 Å | 1.29

N[C@@](O)(CCF)Oc1ccccc1:

1: H14-N1-C2-O3 70°; N1-C2-O3-H16 26°; N1-C2-C4-C5 71°; C2-C4-C5-F6 -66°; N1-C2-O7-C8 53° | 0.00
2: H14-N1-C2-O3 76°; N1-C2-O3-H16 21°; N1-C2-C4-C5 70°; C2-C4-C5-F6 -66°; N1-C2-O7-C8 -176° | 0.52
3: H14-N1-C2-O3 -81°; N1-C2-O3-H16 -36°; N1-C2-C4-C5 -67°; C2-C4-C5-F6 65°; N1-C2-O7-C8 -175° | 0.58
4: H14-N1-C2-O3 158°; N1-C2-O3-H16 124°; N1-C2-C4-C5 -69°; C2-C4-C5-F6 -74°; N1-C2-O7-C8 48° | 1.22

CCCC(=O)SCc1ccc(N)cc1:

1: C1-C2-C3-C4 64°; C2-C3-C4-O5 59°; C3-C4-S6-C7 173°; C4-S6-C7-C8 -82°; S6-C7-C8-C9 -78° | 0.00
2: C1-C2-C3-C4 -56°; C2-C3-C4-O5 103°; C3-C4-S6-C7 167°; C4-S6-C7-C8 -78°; S6-C7-C8-C9 104° | 0.33
3: C1-C2-C3-C4 -65°; C2-C3-C4-O5 86°; C3-C4-S6-C7 178°; C4-S6-C7-C8 88°; S6-C7-C8-C9 -95° | 0.97
4: C1-C2-C3-C4 67°; C2-C3-C4-O5 45°; C3-C4-S6-C7 -177°; C4-S6-C7-C8 177°; S6-C7-C8-C9 92° | 1.01
5: C1-C2-C3-C4 -178°; C2-C3-C4-O5 70°; C3-C4-S6-C7 176°; C4-S6-C7-C8 -177°; S6-C7-C8-C9 91° | 1.31

C=CC/C=C/C=N/CC:

1: C1-C2-C3-C4 115°; C2-C3-C4-C5 116°; C4-C5-C6-N7 179°; C6-N7-C8-C9 118° | 0.00
2: C1-C2-C3-C4 117°; C2-C3-C4-C5 114°; C4-C5-C6-N7 179°; C6-N7-C8-C9 -121° | 0.00
3: C1-C2-C3-C4 10°; C2-C3-C4-C5 -117°; C4-C5-C6-N7 -180°; C6-N7-C8-C9 121° | 0.18
4: C1-C2-C3-C4 -11°; C2-C3-C4-C5 114°; C4-C5-C6-N7 179°; C6-N7-C8-C9 117° | 0.19
5: C1-C2-C3-C4 118°; C2-C3-C4-C5 -8°; C4-C5-C6-N7 -178°; C6-N7-C8-C9 -117° | 0.24